Enthalpies of homolysis (calculated, isolated molecules, 298.15 K, ±0.5 kcal/mol):

CN=CCSC

bond	radicals formed	enthalpy of homolysis (kcal/mol)
C-N	[CH3] + CSCC=[N]	74.8
C-C	[CH]=NC + [CH2]SC	83.1
C-S	[CH2]C=NC + C[S]	62.7
C-S	CN=CC[S] + [CH3]	74.9
C-H	[CH2]N=CCSC + [H]	88.7
C-H	CN=[C]CSC + [H]	98.2
C-H	CN=C[CH]SC + [H]	84.3
C-H	[CH2]SCC=NC + [H]	94.1

C=CC=C(CF)C(=O)O

bond	radicals formed	enthalpy of homolysis (kcal/mol)
C-C	[CH]=C + [CH]=C(CF)C(=O)O	116.6
C-C	C=CC=[C]C(=O)O + [CH2]F	102.4
C-F	[CH2]C(=CC=C)C(=O)O + [F]	92.9
C-C	C=CC=[C]CF + O=[C]O	103.1
C-O	C=CC=C([C]=O)CF + [OH]	107.1
C-H	[CH]=CC=C(CF)C(=O)O + [H]	112.2
C-H	C=[C]C=C(CF)C(=O)O + [H]	97.4
C-H	C=C[C]=C(CF)C(=O)O + [H]	102.3
C-H	C=CC=C([CH]F)C(=O)O + [H]	81.0
O-H	C=CC=C(CF)C([O])=O + [H]	109.4

NCC1CCCC(F)N1

bond	radicals formed	enthalpy of homolysis (kcal/mol)
C-N	[NH2] + [CH2]C1CCCC(F)N1	86.1
C-C	[CH2]N + FC1CCC[CH]N1	77.7
C-F	NCC1CCC[CH]N1 + [F]	113.0
N-H	[NH]CC1CCCC(F)N1 + [H]	98.4
C-H	N[CH]C1CCCC(F)N1 + [H]	92.3
C-H	NC[C]1CCCC(F)N1 + [H]	92.9
C-H	NCC1[CH]CCC(F)N1 + [H]	99.1
C-H	NCC1C[CH]CC(F)N1 + [H]	99.2
C-H	NCC1CC[CH]C(F)N1 + [H]	98.9
C-H	NCC1CCC[C](F)N1 + [H]	95.7
N-H	NCC1CCCC(F)[N]1 + [H]	98.5